Conformers, computed (gas phase, atoms numbered as in the SMILES, hydrogens last, from a machine-learned potential, ±0.4 kJ/mol):

FC(F)(F)O[C@H]1CC[C@@H](/C=N/c2nnco2)C1

conformer: shape, energy above the lowest (kJ/mol)
- 1: F1-C2-O5-C6 56°; C2-O5-C6-C7 148°; C8-C9-C10-N11 -118°; C10-N11-C12-N13 -29°, 0.00
- 2: F1-C2-O5-C6 -57°; C2-O5-C6-C7 99°; C8-C9-C10-N11 -116°; C10-N11-C12-N13 -26°, 0.27
- 3: F1-C2-O5-C6 62°; C2-O5-C6-C7 97°; C8-C9-C10-N11 -118°; C10-N11-C12-N13 30°, 0.36
- 4: F1-C2-O5-C6 56°; C2-O5-C6-C7 150°; C8-C9-C10-N11 -6°; C10-N11-C12-N13 -12°, 3.00
- 5: F1-C2-O5-C6 177°; C2-O5-C6-C7 149°; C8-C9-C10-N11 -2°; C10-N11-C12-N13 -22°, 3.70

FC(F)(F)O[C@H]1CC[C@@H](/C=N\c2nnco2)C1

- 1: F1-C2-O5-C6 177°; C2-O5-C6-C7 149°; C8-C9-C10-N11 -98°; C10-N11-C12-N13 35°, 0.00
- 2: F1-C2-O5-C6 176°; C2-O5-C6-C7 149°; C8-C9-C10-N11 -151°; C10-N11-C12-N13 -30°, 0.30
- 3: F1-C2-O5-C6 -64°; C2-O5-C6-C7 147°; C8-C9-C10-N11 -147°; C10-N11-C12-N13 -34°, 0.32
- 4: F1-C2-O5-C6 -177°; C2-O5-C6-C7 101°; C8-C9-C10-N11 -99°; C10-N11-C12-N13 36°, 0.36

FC(F)(F)O[C@H]1CC[C@H](CN2CN[C@@H]3NCN[C@H]32)C1

- 1: F1-C2-O5-C6 -56°; C2-O5-C6-C7 95°; C8-C9-C10-N11 -178°; C9-C10-N11-C12 -71°, 0.00
- 2: F1-C2-O5-C6 176°; C2-O5-C6-C7 149°; C8-C9-C10-N11 61°; C9-C10-N11-C12 -179°, 0.17
- 3: F1-C2-O5-C6 -176°; C2-O5-C6-C7 99°; C8-C9-C10-N11 -66°; C9-C10-N11-C12 -98°, 7.08
- 4: F1-C2-O5-C6 -56°; C2-O5-C6-C7 101°; C8-C9-C10-N11 -178°; C9-C10-N11-C12 -69°, 7.98
- 5: F1-C2-O5-C6 55°; C2-O5-C6-C7 151°; C8-C9-C10-N11 -178°; C9-C10-N11-C12 -71°, 9.97

FC(F)(F)O[C@H]1CC[C@H](CN2CN[C@@H]3NCN[C@@H]32)C1

- 1: F1-C2-O5-C6 56°; C2-O5-C6-C7 157°; C8-C9-C10-N11 179°; C9-C10-N11-C12 172°, 0.00
- 2: F1-C2-O5-C6 80°; C2-O5-C6-C7 -178°; C8-C9-C10-N11 -42°; C9-C10-N11-C12 163°, 0.69
- 3: F1-C2-O5-C6 64°; C2-O5-C6-C7 93°; C8-C9-C10-N11 -56°; C9-C10-N11-C12 153°, 5.28
- 4: F1-C2-O5-C6 -175°; C2-O5-C6-C7 90°; C8-C9-C10-N11 -173°; C9-C10-N11-C12 167°, 10.16
- 5: F1-C2-O5-C6 -63°; C2-O5-C6-C7 157°; C8-C9-C10-N11 -177°; C9-C10-N11-C12 166°, 10.95

FC(F)(F)O[C@H]1CC[C@@H](Cc2cccc3snnc23)CN1

- 1: F1-C2-O5-C6 174°; C2-O5-C6-C7 142°; C8-C9-C10-C11 -67°; C9-C10-C11-C12 -83°; O5 on C6 equatorial; C10 on C9 axial, 0.00
- 2: F1-C2-O5-C6 -65°; C2-O5-C6-C7 136°; C8-C9-C10-C11 -177°; C9-C10-C11-C12 83°; O5 on C6 equatorial; C10 on C9 axial, 0.75
- 3: F1-C2-O5-C6 177°; C2-O5-C6-C7 137°; C8-C9-C10-C11 -63°; C9-C10-C11-C12 -77°; O5 on C6 equatorial; C10 on C9 axial, 5.14
- 4: F1-C2-O5-C6 -64°; C2-O5-C6-C7 137°; C8-C9-C10-C11 -59°; C9-C10-C11-C12 107°; O5 on C6 equatorial; C10 on C9 axial, 5.19
- 5: F1-C2-O5-C6 -57°; C2-O5-C6-C7 99°; C8-C9-C10-C11 178°; C9-C10-C11-C12 -106°, 7.23

FC(F)(F)O[C@H]1CC[C@H](Cl)OC1

- 1: F1-C2-O5-C6 -177°; C2-O5-C6-C7 103°; O5 on C6 axial; Cl10 on C9 axial, 0.00
- 2: F1-C2-O5-C6 161°; C2-O5-C6-C7 66°; O5 on C6 axial; Cl10 on C9 axial, 2.38
- 3: F1-C2-O5-C6 57°; C2-O5-C6-C7 137°; O5 on C6 equatorial; Cl10 on C9 equatorial, 13.46
- 4: F1-C2-O5-C6 63°; C2-O5-C6-C7 102°; O5 on C6 equatorial; Cl10 on C9 equatorial, 13.76
- 5: F1-C2-O5-C6 -64°; C2-O5-C6-C7 142°, 16.37